## Bonds broken and formed, calculated (isolated molecules, 298.15 K, bond dissociation enthalpies in kcal/mol, from a machine-learned potential, ±0.5 kcal/mol)

C=C(C)CC(=O)OCCF + hydrogen fluoride (F) -> C=C(C)CC(=O)F + OCCF; broken C-O in C=C(C)CC(=O)OCCF 100.0, F-H in hydrogen fluoride (F) 136.3; formed C-F in C=C(C)CC(=O)F 121.1, O-H in OCCF 107.2; ΔH 236.3 - 228.3 = 8.0 kcal/mol

C=CCC(=O)OCC + ammonia (N) -> C=CCC(=O)OCCN + hydrogen ([H][H]); broken C-H in C=CCC(=O)OCC 102.9, N-H in ammonia (N) 107.2; formed C-N in C=CCC(=O)OCCN 87.1, H-H in hydrogen ([H][H]) 104.1; ΔH 210.1 - 191.2 = 18.9 kcal/mol